**Conformers (computed, gas phase, atoms numbered as in the SMILES, hydrogens last, machine-learned potential, ±0.1 kcal/mol)**

C#CCC(=O)/C=C\[C@H](O)CN

| conformer | shape | relative energy (kcal/mol) |
| --- | --- | --- |
| 1 | C2-C3-C4-O5 1°; C3-C4-C6-C7 166°; C6-C7-C8-O9 -156°; C7-C8-O9-H18 -159°; C7-C8-C10-N11 173°; hydrogen bond O9-H···N11 2.16 Å | 0.00 |
| 2 | C2-C3-C4-O5 -128°; C3-C4-C6-C7 165°; C6-C7-C8-O9 -155°; C7-C8-O9-H18 -86°; C7-C8-C10-N11 68°; hydrogen bond O9-H···N11 2.17 Å | 0.35 |
| 3 | C2-C3-C4-O5 -135°; C3-C4-C6-C7 -166°; C6-C7-C8-O9 -70°; C7-C8-O9-H18 72°; C7-C8-C10-N11 -175°; hydrogen bond O9-H···O5 1.96 Å | 0.62 |
| 4 | C2-C3-C4-O5 -136°; C3-C4-C6-C7 -168°; C6-C7-C8-O9 -67°; C7-C8-O9-H18 70°; C7-C8-C10-N11 -59°; hydrogen bond O9-H···O5 1.94 Å | 1.01 |
| 5 | C2-C3-C4-O5 129°; C3-C4-C6-C7 -163°; C6-C7-C8-O9 -66°; C7-C8-O9-H18 70°; C7-C8-C10-N11 -60°; hydrogen bond O9-H···O5 1.94 Å | 1.04 |

C#CCC(=O)/C=C/[C@H](O)CO

| conformer | shape | relative energy (kcal/mol) |
| --- | --- | --- |
| 1 | C2-C3-C4-O5 121°; C3-C4-C6-C7 -12°; C6-C7-C8-O9 4°; C7-C8-O9-H18 -83°; C7-C8-C10-O11 67°; hydrogen bond O9-H···O11 2.29 Å | 0.00 |
| 2 | C2-C3-C4-O5 -129°; C3-C4-C6-C7 179°; C6-C7-C8-O9 4°; C7-C8-O9-H18 -169°; C7-C8-C10-O11 -180°; hydrogen bond O9-H···O11 2.23 Å | 0.37 |
| 3 | C2-C3-C4-O5 -129°; C3-C4-C6-C7 -178°; C6-C7-C8-O9 10°; C7-C8-O9-H18 71°; C7-C8-C10-O11 -175° | 0.65 |
| 4 | C2-C3-C4-O5 -128°; C3-C4-C6-C7 -180°; C6-C7-C8-O9 7°; C7-C8-O9-H18 -162°; C7-C8-C10-O11 176°; hydrogen bond O9-H···O11 2.23 Å | 0.67 |
| 5 | C2-C3-C4-O5 -117°; C3-C4-C6-C7 4°; C6-C7-C8-O9 -114°; C7-C8-O9-H18 52°; C7-C8-C10-O11 61° | 1.21 |

C#CCC(=O)/C=C\[C@H](O)CO

| conformer | shape | relative energy (kcal/mol) |
| --- | --- | --- |
| 1 | C2-C3-C4-O5 -139°; C3-C4-C6-C7 -165°; C6-C7-C8-O9 -72°; C7-C8-O9-H18 69°; C7-C8-C10-O11 61°; hydrogen bond O9-H···O5 1.96 Å | 0.00 |
| 2 | C2-C3-C4-O5 -134°; C3-C4-C6-C7 -166°; C6-C7-C8-O9 -70°; C7-C8-O9-H18 73°; C7-C8-C10-O11 -180°; hydrogen bond O9-H···O5 1.95 Å; hydrogen bond O11-H···O9 2.25 Å | 0.39 |
| 3 | C2-C3-C4-O5 -128°; C3-C4-C6-C7 166°; C6-C7-C8-O9 -158°; C7-C8-O9-H18 -162°; C7-C8-C10-O11 174°; hydrogen bond O9-H···O11 2.25 Å | 1.05 |
| 4 | C2-C3-C4-O5 131°; C3-C4-C6-C7 -178°; C6-C7-C8-O9 41°; C7-C8-O9-H18 -54°; C7-C8-C10-O11 -176°; hydrogen bond O9-H···O5 1.77 Å; hydrogen bond O11-H···O9 2.26 Å | 1.19 |

C#CCC(=O)/C=C\[C@H](O)S

| conformer | shape | relative energy (kcal/mol) |
| --- | --- | --- |
| 1 | C2-C3-C4-O5 -130°; C3-C4-C6-C7 174°; C6-C7-C8-O9 39°; C7-C8-O9-H17 -55°; C7-C8-S10-H18 -164°; hydrogen bond O9-H···O5 1.76 Å | 0.00 |
| 2 | C2-C3-C4-O5 134°; C3-C4-C6-C7 177°; C6-C7-C8-O9 -151°; C7-C8-O9-H17 -174°; C7-C8-S10-H18 61° | 0.62 |
| 3 | C2-C3-C4-O5 -131°; C3-C4-C6-C7 172°; C6-C7-C8-O9 -151°; C7-C8-O9-H17 -173°; C7-C8-S10-H18 61° | 0.68 |
| 4 | C2-C3-C4-O5 0°; C3-C4-C6-C7 174°; C6-C7-C8-O9 -149°; C7-C8-O9-H17 -174°; C7-C8-S10-H18 60° | 1.58 |

18
C#CCC(=O)/C=C\[C@H](O)S conformer 1, 0.00 kcal/mol
C 0.761 -2.332 -2.965
C 1.273 -1.790 -2.020
C 1.866 -1.105 -0.876
C 0.930 -0.073 -0.260
O 1.342 1.055 -0.057
C -0.416 -0.564 0.098
C -1.394 0.094 0.742
C -1.442 1.512 1.244
O -0.865 2.480 0.443
S -0.746 1.417 2.950
H 0.320 -2.812 -3.804
H 2.111 -1.836 -0.100
H 2.783 -0.592 -1.158
H -0.605 -1.595 -0.171
H -2.285 -0.477 0.973
H -2.487 1.792 1.357
H 0.053 2.207 0.279
H -1.198 2.619 3.325

18
C#CCC(=O)/C=C\[C@H](O)S conformer 2, 0.62 kcal/mol
C -2.332 -2.690 1.481
C -1.924 -1.587 1.739
C -1.419 -0.246 2.013
C -0.655 0.359 0.837
O -0.881 1.500 0.490
C 0.372 -0.498 0.212
C 1.092 -0.158 -0.865
C 0.995 1.106 -1.651
O 1.369 0.782 -2.970
S 2.065 2.400 -0.926
H -2.700 -3.661 1.260
H -2.229 0.435 2.264
H -0.734 -0.281 2.864
H 0.541 -1.464 0.670
H 1.835 -0.850 -1.244
H -0.002 1.536 -1.594
H 1.406 1.600 -3.471
H 3.201 1.715 -1.108

18
C#CCC(=O)/C=C\[C@H](O)S conformer 3, 0.68 kcal/mol
C 0.297 -2.958 2.466
C 0.980 -2.324 1.703
C 1.778 -1.543 0.764
C 0.936 -0.608 -0.101
O 1.096 -0.588 -1.305
C -0.018 0.264 0.612
C -0.718 1.252 0.038
C -0.694 1.663 -1.396
O -0.982 3.041 -1.418
S -1.894 0.686 -2.368
H -0.299 -3.525 3.138
H 2.492 -0.928 1.319
H 2.340 -2.191 0.096
H -0.145 0.081 1.670
H -1.387 1.847 0.649
H 0.261 1.428 -1.860
H -1.081 3.303 -2.337
H -2.962 1.099 -1.673

18
C#CCC(=O)/C=C\[C@H](O)S conformer 4, 1.58 kcal/mol
C -2.815 1.478 -2.939
C -1.699 1.331 -2.512
C -0.349 1.153 -2.003
C -0.275 0.381 -0.691
O -1.262 -0.043 -0.130
C 1.100 0.199 -0.174
C 1.405 -0.344 1.012
C 0.454 -0.859 2.039
O 1.073 -0.656 3.287
S 0.068 -2.619 1.732
H -3.802 1.602 -3.308
H 0.269 0.625 -2.734
H 0.134 2.121 -1.847
H 1.908 0.533 -0.812
H 2.447 -0.435 1.300
H -0.513 -0.367 1.966
H 0.520 -1.067 3.957
H 1.335 -3.033 1.860

C#CCC(=O)/C=C\[C@H](O)S(C)(=O)=O

| conformer | shape | relative energy (kcal/mol) |
| --- | --- | --- |
| 1 | C2-C3-C4-O5 -132°; C3-C4-C6-C7 139°; C6-C7-C8-O9 50°; C7-C8-O9-H20 -38°; C7-C8-S10-C11 177°; hydrogen bond O9-H···O5 1.73 Å | 0.00 |
| 2 | C2-C3-C4-O5 -128°; C3-C4-C6-C7 140°; C6-C7-C8-O9 50°; C7-C8-O9-H20 -39°; C7-C8-S10-C11 177°; hydrogen bond O9-H···O5 1.73 Å | 0.02 |
| 3 | C2-C3-C4-O5 -10°; C3-C4-C6-C7 140°; C6-C7-C8-O9 50°; C7-C8-O9-H20 -37°; C7-C8-S10-C11 176°; hydrogen bond O9-H···O5 1.73 Å | 1.24 |
| 4 | C2-C3-C4-O5 -123°; C3-C4-C6-C7 162°; C6-C7-C8-O9 -143°; C7-C8-O9-H20 -166°; C7-C8-S10-C11 -79°; hydrogen bond O9-H···O13 2.25 Å | 1.87 |

C#CCC(=O)/C=C/[C@H](O)[SiH3]

| conformer | shape | relative energy (kcal/mol) |
| --- | --- | --- |
| 1 | C2-C3-C4-O5 129°; C3-C4-C6-C7 -180°; C6-C7-C8-O9 11°; C7-C8-O9-H17 56° | 0.00 |
| 2 | C2-C3-C4-O5 -130°; C3-C4-C6-C7 -179°; C6-C7-C8-O9 13°; C7-C8-O9-H17 56° | 0.22 |
| 3 | C2-C3-C4-O5 118°; C3-C4-C6-C7 -5°; C6-C7-C8-O9 12°; C7-C8-O9-H17 57° | 0.32 |
| 4 | C2-C3-C4-O5 -115°; C3-C4-C6-C7 0°; C6-C7-C8-O9 11°; C7-C8-O9-H17 57° | 0.40 |
| 5 | C2-C3-C4-O5 -130°; C3-C4-C6-C7 178°; C6-C7-C8-O9 11°; C7-C8-O9-H17 -178° | 0.97 |